Reaction enthalpies from bond strengths (calculated, gas phase, 298.15 K, bond dissociation enthalpies in kJ/mol, ±2 kJ/mol):

CC(=O)N[SiH2]OCOC(F)(F)F + ammonia (N) -> N[SiH2]OCOC(F)(F)F + acetamide (CC(N)=O); broken Si-N in CC(=O)N[SiH2]OCOC(F)(F)F 497, N-H in ammonia (N) 449; formed Si-N in N[SiH2]OCOC(F)(F)F 467, N-H in acetamide (CC(N)=O) 467; ΔH 946 - 934 = 12 kJ/mol